Computed geometry and vibrations (gas phase, Å, at the energy minimum)

CCOc1cccc(C(C)C)c1, C11H16O:

28
CCOc1cccc(C(C)C)c1 C11H16O
C 0.1026 -4.2769 -0.4077
C -0.0671 -2.7973 -0.1702
O 0.9861 -2.1377 -0.8550
C 1.0315 -0.7799 -0.7802
C 2.0854 -0.1741 -1.4691
C 2.2090 1.2022 -1.4476
C 1.2927 1.9867 -0.7462
C 0.2429 1.3916 -0.0599
C -0.7553 2.2323 0.7024
C -0.7345 1.9112 2.1957
C -2.1664 2.0753 0.1389
C 0.1157 -0.0033 -0.0801
H -0.6847 -4.8295 0.1024
H 0.0516 -4.4989 -1.4713
H 1.0654 -4.6136 -0.0295
H -0.0161 -2.5636 0.8968
H -1.0308 -2.4477 -0.5508
H 2.7849 -0.8002 -2.0035
H 3.0248 1.6722 -1.9791
H 1.3964 3.0635 -0.7352
H -0.4549 3.2751 0.5762
H -1.0580 0.8851 2.3744
H 0.2669 2.0239 2.6088
H -1.4101 2.5726 2.7386
H -2.8611 2.7376 0.6561
H -2.1931 2.3083 -0.9247
H -2.5224 1.0524 0.2679
H -0.7015 -0.4674 0.4517

Harmonic vibrations (cm^-1): 32, 67, 104, 113, 131, 219, 230, 239, 260, 261, 307, 328, 348, 437, 470, 473, 564, 603, 634, 713, 721, 801, 835, 874, 876, 899, 923, 932, 973, 978, 987, 1014, 1092, 1095, 1099, 1139, 1152, 1173, 1179, 1190, 1225, 1291, 1300, 1310, 1351, 1356, 1383, 1401, 1403, 1420, 1434, 1479, 1492, 1494, 1497, 1509, 1510, 1513, 1528, 1537, 1644, 1650, 3011, 3031, 3033, 3037, 3053, 3053, 3103, 3108, 3116, 3118, 3134, 3140, 3176, 3192, 3207, 3210
Zero-point energy: 645.4 kJ/mol
Entropy at 298.15 K (vibrations below 60 cm^-1 counted as 60): 460.1 J/(mol K)
Rotational constants (GHz): 1.325, 0.582, 0.445

C#C[C@H]1C[C@@H]2CN[C@@H](OCC(=O)O)O[C@H](P(C)C)C[C@@H]2C1, C15H24NO4P:

45
C#C[C@H]1C[C@@H]2CN[C@@H](OCC(=O)O)O[C@H](P(C)C)C[C@@H]2C1 C15H24NO4P
C 2.2787 -1.8936 5.0398
C 1.9966 -0.8252 4.5557
C 1.6421 0.4592 3.9496
C 2.3649 0.6622 2.6118
C 1.5943 -0.2526 1.6632
C 1.8881 -0.0017 0.1988
N 1.1547 -0.9481 -0.6393
C 0.4080 -0.3595 -1.6957
O -0.2164 -1.4426 -2.3491
C -0.4252 -1.2261 -3.7125
C 0.8475 -1.4201 -4.5098
O 1.9406 -1.6061 -4.0500
O 0.5960 -1.3449 -5.8300
O -0.5075 0.5741 -1.2091
C -1.3159 0.1321 -0.1032
P -3.0932 0.6033 -0.3647
C -2.8968 2.4056 -0.6638
C -3.3312 0.0441 -2.0942
C -0.8238 0.7317 1.2210
C 0.1052 -0.1207 2.0948
C 0.1682 0.5007 3.5137
H 2.5276 -2.8300 5.4733
H 1.8691 1.2520 4.6627
H 2.2509 1.7072 2.3080
H 3.4285 0.4330 2.6599
H 1.8979 -1.2791 1.8833
H 1.5925 1.0134 -0.0723
H 2.9649 -0.0772 0.0235
H 1.7354 -1.6831 -1.0140
H 0.9999 0.2118 -2.4222
H -0.8155 -0.2270 -3.9261
H -1.1639 -1.9461 -4.0597
H 1.4414 -1.4631 -6.2806
H -1.2878 -0.9583 -0.0563
H -3.8433 2.8040 -1.0283
H -2.6574 2.9161 0.2680
H -2.1158 2.6045 -1.3974
H -2.6267 0.5295 -2.7682
H -3.1970 -1.0360 -2.1484
H -4.3481 0.2788 -2.4068
H -0.3690 1.7031 1.0055
H -1.7029 0.9427 1.8389
H -0.3288 -1.1195 2.1497
H -0.4918 0.0025 4.2212
H -0.1349 1.5489 3.4595

Harmonic vibrations (cm^-1): 24, 30, 40, 54, 62, 64, 95, 102, 121, 141, 168, 169, 197, 206, 208, 235, 238, 248, 267, 271, 286, 309, 341, 381, 403, 439, 458, 463, 505, 513, 532, 551, 578, 612, 638, 642, 646, 650, 683, 683, 716, 732, 741, 782, 811, 828, 841, 853, 873, 883, 897, 914, 943, 953, 969, 985, 996, 1010, 1033, 1046, 1056, 1077, 1084, 1102, 1110, 1141, 1157, 1165, 1176, 1189, 1205, 1209, 1222, 1248, 1262, 1292, 1297, 1300, 1307, 1314, 1322, 1328, 1329, 1353, 1365, 1367, 1378, 1389, 1393, 1401, 1411, 1430, 1435, 1461, 1467, 1471, 1475, 1477, 1483, 1485, 1488, 1500, 1507, 1830, 2167, 2991, 3007, 3021, 3024, 3032, 3034, 3037, 3037, 3040, 3050, 3063, 3070, 3072, 3081, 3104, 3112, 3117, 3122, 3124, 3126, 3128, 3462, 3581, 3774
Zero-point energy: 998.2 kJ/mol
Entropy at 298.15 K (vibrations below 60 cm^-1 counted as 60): 650.9 J/(mol K)
Rotational constants (GHz): 0.389, 0.170, 0.128

O=S(=O)(c1ccncc1)c1ccnnn1, C8H6N4O2S:

21
O=S(=O)(c1ccncc1)c1ccnnn1 C8H6N4O2S
O -0.0561 -1.9234 1.5755
S -0.8384 -1.0238 0.7831
O -2.2647 -1.0512 0.8031
C -0.3004 0.6236 1.0931
C -1.1145 1.6911 0.7444
C -0.6348 2.9683 1.0126
N 0.5481 3.2113 1.5826
C 1.3060 2.1637 1.9128
C 0.9335 0.8427 1.6877
C -0.3230 -1.3022 -0.9089
C 0.4152 -2.4170 -1.2422
C 0.6860 -2.5216 -2.5944
N 0.2798 -1.6046 -3.4772
N -0.4117 -0.5542 -3.0694
N -0.7263 -0.3962 -1.7943
H -2.0784 1.5292 0.2867
H -1.2280 3.8359 0.7581
H 2.2541 2.3895 2.3815
H 1.5657 0.0169 1.9782
H 0.7418 -3.1314 -0.5022
H 1.2460 -3.3466 -3.0106

Harmonic vibrations (cm^-1): 30, 38, 54, 130, 166, 190, 240, 290, 309, 322, 330, 377, 422, 474, 512, 582, 612, 670, 677, 730, 742, 773, 801, 832, 874, 888, 941, 987, 1002, 1007, 1008, 1015, 1088, 1091, 1098, 1117, 1143, 1183, 1214, 1237, 1253, 1308, 1350, 1396, 1412, 1435, 1515, 1570, 1587, 1611, 1620, 3185, 3190, 3205, 3218, 3227, 3228
Zero-point energy: 373.9 kJ/mol
Entropy at 298.15 K (vibrations below 60 cm^-1 counted as 60): 460.0 J/(mol K)
Rotational constants (GHz): 0.986, 0.407, 0.359